**Enthalpies of homolysis (calculated, gas phase, 298.15 K, some bonds left out, from a machine-learned potential, ±0.5 kcal/mol)**

**O=C=NCCO**

| bond | radicals formed | enthalpy of homolysis (kcal/mol) |
| --- | --- | --- |
| C-C | [CH2]N=C=O + [CH2]O | 81.6 |
| C-N | [N]=C=O + [CH2]CO | 92.7 |
| C-H | O=C=N[CH]CO + [H] (hydrogen atom) | 94.5 |
| C-H | O=C=NC[CH]O + [H] (hydrogen atom) | 95.6 |
| C-O | [CH2]CN=C=O + [OH] (hydroxyl radical) | 95.8 |
| O-H | [O]CCN=C=O + [H] (hydrogen atom) | 106.1 |

**CC(O)C(O)C(C)(C)C**

| bond | radicals formed | enthalpy of homolysis (kcal/mol) |
| --- | --- | --- |
| C-C | CC(O)[CH]O + C[C](C)C (tert-butyl radical) | 81.9 |
| C-C | C[CH]O + CC(C)(C)[CH]O | 82.2 |
| C-C | C[C](C)C(O)C(C)O + [CH3] (methyl radical) | 83.7 |
| C-C | [CH3] (methyl radical) + CC(C)(C)C(O)[CH]O | 84.8 |
| C-H | CC(O)[C](O)C(C)(C)C + [H] (hydrogen atom) | 93.4 |
| C-H | C[C](O)C(O)C(C)(C)C + [H] (hydrogen atom) | 94.1 |
| C-O | C[CH]C(O)C(C)(C)C + [OH] (hydroxyl radical) | 95.2 |
| C-O | CC(O)[CH]C(C)(C)C + [OH] (hydroxyl radical) | 95.5 |
| C-H | [CH2]C(C)(C)C(O)C(C)O + [H] (hydrogen atom) | 101.3 |
| C-H | [CH2]C(O)C(O)C(C)(C)C + [H] (hydrogen atom) | 101.6 |
| O-H | CC([O])C(O)C(C)(C)C + [H] (hydrogen atom) | 104.5 |
| O-H | CC(O)C([O])C(C)(C)C + [H] (hydrogen atom) | 105.4 |

**CC(=O)CCN(C)C=O**

| bond | radicals formed | enthalpy of homolysis (kcal/mol) |
| --- | --- | --- |
| C-C | [CH2]C(C)=O + [CH2]N(C)C=O | 78.7 |
| C-C | [CH3] (methyl radical) + CN(C=O)CC[C]=O | 85.6 |
| C-C | C[C]=O (acetyl radical) + [CH2]CN(C)C=O | 85.7 |
| C-N | CC(=O)CC[N]C=O + [CH3] (methyl radical) | 93.9 |
| C-H | CC(=O)[CH]CN(C)C=O + [H] (hydrogen atom) | 93.9 |
| C-H | [CH2]N(C=O)CCC(C)=O + [H] (hydrogen atom) | 94.0 |
| C-H | CC(=O)C[CH]N(C)C=O + [H] (hydrogen atom) | 94.3 |
| C-H | CC(=O)CCN(C)[C]=O + [H] (hydrogen atom) | 94.6 |
| C-N | C[N]CCC(C)=O + [CH]=O (formyl radical) | 94.7 |
| C-N | [CH2]CC(C)=O + C[N]C=O | 94.8 |
| C-H | [CH2]C(=O)CCN(C)C=O + [H] (hydrogen atom) | 96.5 |

**C#CC1CC(=O)N(C)C1**

| bond | radicals formed | enthalpy of homolysis (kcal/mol) |
| --- | --- | --- |
| C-H | C#C[C]1CC(=O)N(C)C1 + [H] (hydrogen atom) | 86.3 |
| C-H | C#CC1CC(=O)N([CH2])C1 + [H] (hydrogen atom) | 93.3 |
| C-H | C#CC1[CH]N(C)C(=O)C1 + [H] (hydrogen atom) | 93.5 |
| C-N | C#CC1C[N]C(=O)C1 + [CH3] (methyl radical) | 94.1 |
| C-H | C#CC1[CH]C(=O)N(C)C1 + [H] (hydrogen atom) | 96.8 |
| C-C | [C]#C + CN1C[CH]CC1=O | 122.2 |
| C-H | [C]#CC1CC(=O)N(C)C1 + [H] (hydrogen atom) | 133.5 |

**COCN=CCCl**

| bond | radicals formed | enthalpy of homolysis (kcal/mol) |
| --- | --- | --- |
| C-Cl | [CH2]C=NCOC + [Cl] (chlorine atom) | 72.5 |
| C-N | [CH2]OC + [N]=CCCl | 76.1 |
| C-O | C[O] (methoxy radical) + [CH2]N=CCCl | 76.2 |
| C-H | CO[CH]N=CCCl + [H] (hydrogen atom) | 77.6 |
| C-O | [CH3] (methyl radical) + [O]CN=CCCl | 83.1 |
| C-H | COCN=C[CH]Cl + [H] (hydrogen atom) | 87.1 |
| C-C | [CH]=NCOC + [CH2]Cl | 88.5 |
| C-H | [CH2]OCN=CCCl + [H] (hydrogen atom) | 96.4 |
| C-H | COCN=[C]CCl + [H] (hydrogen atom) | 98.0 |

**Cc1cccc(F)c1**

| bond | radicals formed | enthalpy of homolysis (kcal/mol) |
| --- | --- | --- |
| C-H | [CH2]c1cccc(F)c1 + [H] (hydrogen atom) | 89.7 |
| C-C | [CH3] (methyl radical) + Fc1c[c]ccc1 | 103.6 |
| C-H | Cc1c[c]cc(F)c1 + [H] (hydrogen atom) | 112.8 |
| C-H | Cc1[c]ccc(F)c1 + [H] (hydrogen atom) | 113.5 |
| C-H | Cc1[c]c(F)ccc1 + [H] (hydrogen atom) | 115.1 |
| C-H | Cc1cc[c]c(F)c1 + [H] (hydrogen atom) | 115.5 |
| C-F | Cc1c[c]ccc1 + [F] (fluorine atom) | 126.6 |

**CC(=O)CC#[N+][O-]**

| bond | radicals formed | enthalpy of homolysis (kcal/mol) |
| --- | --- | --- |
| C-C | C[C]=O (acetyl radical) + [CH2]C#[N+][O-] | 68.0 |
| C-H | CC(=O)[CH]C#[N+][O-] + [H] (hydrogen atom) | 81.6 |
| C-C | [CH3] (methyl radical) + O=[C]CC#[N+][O-] | 87.3 |
| C-C | [CH2]C(C)=O + [C]#[N+][O-] | 88.4 |
| C-H | [CH2]C(=O)CC#[N+][O-] + [H] (hydrogen atom) | 96.0 |

**COC1CC1CC(C)=O**

| bond | radicals formed | enthalpy of homolysis (kcal/mol) |
| --- | --- | --- |
| C-C | [CH2]C1CC1OC + C[C]=O (acetyl radical) | 80.6 |
| C-C | COC1CC1C[C]=O + [CH3] (methyl radical) | 84.6 |
| C-H | COC1CC1[CH]C(C)=O + [H] (hydrogen atom) | 88.1 |
| C-C | COC1[CH]C1 + [CH2]C(C)=O | 93.5 |
| C-O | C[O] (methoxy radical) + CC(=O)CC1[CH]C1 | 95.0 |
| C-H | [CH2]C(=O)CC1CC1OC + [H] (hydrogen atom) | 96.3 |
| C-H | [CH2]OC1CC1CC(C)=O + [H] (hydrogen atom) | 96.3 |
| C-H | CO[C]1CC1CC(C)=O + [H] (hydrogen atom) | 102.2 |
| C-H | COC1C[C]1CC(C)=O + [H] (hydrogen atom) | 106.3 |
| C-H | COC1[CH]C1CC(C)=O + [H] (hydrogen atom) | 108.5 |